# Geometry (calculated, isolated molecules, Å, at the energy minimum)

17
C5H9NO2
H 0.6392 1.7278 0.4368
C -0.7509 1.0442 -1.0105
O -1.8116 0.9291 -0.1018
O -0.8582 -1.2928 1.1310
H -1.2414 -1.6706 1.9243
H -0.8681 2.0183 -1.4847
C 0.4794 -0.8719 1.4143
C 1.1221 -0.3631 0.1419
N -0.8871 -0.7717 -2.9208
C -0.8474 0.0309 -2.0893
C 0.6402 0.9940 -0.3715
H -1.6926 0.0925 0.3757
H 0.4733 -0.0895 2.1782
H 1.0507 -1.7213 1.7915
H 1.3503 1.3420 -1.1241
H 2.1911 -0.2765 0.3447
H 1.0111 -1.1215 -0.6359
SMILES: N#C[C@@H](O)CCCO

10
C3H4FNO
F -1.6821 0.4343 -0.3880
N 0.2043 -2.6129 0.3367
C 0.5862 -0.0255 0.0200
H -0.4473 1.8082 0.3979
C -0.6421 0.7404 0.4703
O 0.9354 0.2925 -1.3014
H 0.1740 0.1058 -1.8592
H 1.4272 0.2703 0.6468
C 0.3796 -1.4795 0.1950
H -0.9352 0.4664 1.4820
SMILES: N#C[C@@H](O)CF

14
C4H4F3NO2
C -0.0487 0.6021 0.4011
F 1.5016 -0.8948 2.1216
F 2.0561 -2.1603 0.4680
O -2.2091 -0.3413 -0.1439
C -1.2969 0.6761 -0.4568
H -1.7986 1.6193 -0.2447
C 1.6648 -0.9476 0.7968
H 0.6547 1.3913 0.1393
F 2.6357 -0.0851 0.4929
O 0.5255 -0.6810 0.1357
H -1.7621 -1.1861 -0.2561
N -0.6522 0.6680 -3.0116
C -0.9384 0.6700 -1.8920
H -0.3325 0.6694 1.4495
SMILES: N#C[C@@H](O)COC(F)(F)F

13
C3H7NOSi
H -0.1927 -1.9857 1.4688
H 1.3360 -0.7580 -1.9493
H -0.0146 0.9630 -2.9467
C -0.0162 0.4526 2.2265
H -1.0447 -1.0620 -2.1724
N -0.2159 0.9288 3.2613
H -1.2239 1.0305 -0.0815
C -0.1818 0.7434 -0.2290
C 0.2508 -0.1650 0.9100
H 1.3287 -0.3402 0.8495
H 0.4122 1.6579 -0.2018
O -0.4597 -1.3808 0.7729
Si 0.0218 -0.0846 -1.9082
SMILES: N#C[C@@H](O)C[SiH3]

17
C7H7NO2
C 1.8256 -1.2458 -0.7713
C -1.2453 0.3269 1.9801
O -0.3220 -2.2211 -1.1233
C -0.4661 1.4270 2.0745
H -1.8786 -0.1953 2.6721
H -0.3308 2.0371 2.9489
H 0.8276 2.3696 0.4850
C 0.1333 1.6050 0.7847
H -0.6906 -1.9806 -0.2663
N 2.8174 -1.2624 -0.1774
O -1.1825 -0.1955 0.7202
H -1.0034 0.1817 -1.9782
C 0.5505 -1.1954 -1.5235
C -0.3321 0.6036 0.0010
C -0.0763 0.2000 -1.4038
H 0.5907 0.9345 -1.8532
H 0.7826 -1.3893 -2.5695
SMILES: N#C[C@@H](O)Cc1ccco1

26
C11H13NO
H 2.7982 1.5150 1.5866
C -0.1752 -1.3634 0.7415
C -2.4210 0.1153 -1.9565
C -1.9250 -0.2644 -0.7112
H 1.3720 -0.8702 2.1349
C 1.8485 1.3164 3.4401
H 1.8549 -0.6517 0.4539
H -2.4626 0.0099 0.1878
H -3.3385 0.6831 -2.0182
C -0.0695 -1.3494 -1.7771
H 0.1265 -2.4119 0.7313
H -0.9545 -1.2655 1.4998
H -0.0287 -1.2585 -3.9174
C 0.7423 0.9778 1.2515
H -2.1227 0.0531 -4.0812
H 0.8481 -1.9203 -1.7109
H -0.2181 1.1320 1.7588
C -0.5618 -0.9756 -3.0208
C -0.7427 -0.9972 -0.6043
N 1.8389 0.9769 4.5451
C 1.0314 -0.5160 1.1594
C -1.7396 -0.2386 -3.1139
O 0.7379 1.6200 -0.0115
H 0.0932 1.1806 -0.5738
H 1.6427 2.7869 1.9705
C 1.8252 1.7157 2.0356
SMILES: N#CC[C@@H](O)CCc1ccccc1